# Geometry and vibrations (calculated, gas phase, Å, at the energy minimum)

## O=C(NC1CC1)c1cnc[nH]1, C7H9N3O

20
O=C(NC1CC1)c1cnc[nH]1
O -0.853 -1.012 -1.238
C -0.058 -0.316 -0.624
N 0.078 -0.349 0.727
C -0.639 -1.297 1.519
C -2.084 -1.032 1.798
C -1.061 -0.855 2.887
C 0.810 0.635 -1.335
C 1.766 1.560 -0.989
N 2.268 2.173 -2.107
C 1.620 1.626 -3.115
N 0.733 0.696 -2.701
H 0.858 0.132 1.138
H -0.344 -2.329 1.387
H -2.503 -0.143 1.356
H -2.742 -1.885 1.844
H -0.814 0.156 3.173
H -1.021 -1.581 3.683
H 2.120 1.823 -0.007
H 1.760 1.871 -4.153
H 0.105 0.126 -3.243

Harmonic vibrations (cm^-1): 42, 62, 80, 107, 195, 214, 323, 374, 428, 461, 508, 605, 646, 691, 767, 776, 818, 839, 848, 863, 871, 935, 977, 1019, 1033, 1059, 1077, 1102, 1128, 1146, 1174, 1200, 1219, 1266, 1272, 1322, 1379, 1414, 1459, 1468, 1492, 1514, 1542, 1605, 1730, 3153, 3160, 3164, 3243, 3246, 3259, 3267, 3637, 3647
Zero-point energy: 101.3 kcal/mol
Entropy at 298.15 K (vibrations below 60 cm^-1 counted as 60): 416.3 J/(mol K)
Rotational constants (GHz): 3.457, 0.570, 0.506

## Sc1csc(Cc2ccccc2)n1, C10H9NS2

22
Sc1csc(Cc2ccccc2)n1
S 2.163 2.531 -3.467
C 0.842 1.599 -2.781
C -0.476 1.930 -2.897
S -1.430 0.751 -2.101
C 0.003 -0.103 -1.665
C -0.041 -1.336 -0.815
C -0.213 -0.995 0.647
C 0.833 -0.401 1.353
C 0.673 -0.056 2.689
C -0.537 -0.297 3.333
C -1.583 -0.888 2.636
C -1.419 -1.236 1.298
N 1.110 0.447 -2.081
H 3.108 1.732 -2.963
H -0.913 2.775 -3.400
H 0.898 -1.865 -0.975
H -0.855 -1.982 -1.141
H 1.769 -0.204 0.846
H 1.491 0.402 3.227
H -0.662 -0.026 4.372
H -2.525 -1.080 3.129
H -2.236 -1.697 0.757

Harmonic vibrations (cm^-1): 10, 18, 52, 61, 175, 182, 210, 260, 315, 358, 409, 432, 473, 512, 582, 628, 639, 671, 687, 712, 728, 777, 829, 858, 859, 912, 924, 933, 952, 988, 1006, 1019, 1050, 1093, 1111, 1146, 1174, 1200, 1226, 1248, 1306, 1319, 1341, 1367, 1478, 1484, 1490, 1532, 1533, 1635, 1653, 2724, 3062, 3118, 3170, 3176, 3188, 3197, 3208, 3261
Zero-point energy: 102.4 kcal/mol
Entropy at 298.15 K (vibrations below 60 cm^-1 counted as 60): 462.3 J/(mol K)
Rotational constants (GHz): 1.324, 0.331, 0.295

## C[C@H]1S[C@H](N)C[C@H]1[C@@H](C)[C@@]1(N)CC[C@H](F)C1, C12H23FN2S

39
C[C@H]1S[C@H](N)C[C@H]1[C@@H](C)[C@@]1(N)CC[C@H](F)C1
C 0.849 1.100 -3.024
C -0.188 0.029 -2.708
S 0.188 -1.514 -3.615
C 0.681 -2.468 -2.118
N -0.257 -3.491 -1.698
C 0.847 -1.410 -1.034
C -0.269 -0.382 -1.222
C -0.282 0.822 -0.264
C -1.507 1.683 -0.578
C -0.268 0.436 1.236
N -1.287 -0.590 1.482
C 1.134 0.065 1.777
C 1.077 0.315 3.293
C -0.088 1.282 3.515
F -1.110 0.622 4.219
C -0.590 1.646 2.130
H 0.938 1.223 -4.102
H 0.569 2.062 -2.594
H 1.831 0.821 -2.642
H -1.164 0.356 -3.061
H 1.625 -2.957 -2.343
H -0.318 -4.214 -2.404
H -1.186 -3.096 -1.624
H 0.809 -1.913 -0.072
H 1.822 -0.926 -1.128
H -1.226 -0.896 -1.087
H 0.622 1.413 -0.438
H -1.478 2.636 -0.055
H -1.579 1.903 -1.642
H -2.412 1.154 -0.278
H -0.962 -1.500 1.182
H -1.498 -0.658 2.469
H 1.422 -0.957 1.551
H 1.877 0.722 1.318
H 0.865 -0.598 3.848
H 2.013 0.717 3.677
H 0.168 2.149 4.119
H -0.023 2.509 1.772
H -1.646 1.905 2.143

Harmonic vibrations (cm^-1): 47, 52, 64, 90, 114, 126, 152, 195, 214, 238, 246, 259, 267, 304, 318, 324, 346, 376, 381, 400, 420, 428, 448, 490, 495, 573, 610, 661, 692, 699, 735, 789, 810, 824, 844, 871, 881, 915, 925, 939, 976, 979, 992, 997, 1011, 1024, 1041, 1050, 1073, 1082, 1090, 1108, 1121, 1144, 1151, 1158, 1204, 1213, 1225, 1240, 1247, 1254, 1272, 1282, 1305, 1314, 1333, 1339, 1344, 1351, 1358, 1375, 1387, 1394, 1403, 1409, 1416, 1420, 1467, 1482, 1488, 1495, 1502, 1506, 1512, 1520, 1666, 1670, 3016, 3028, 3035, 3040, 3046, 3048, 3056, 3072, 3084, 3099, 3103, 3110, 3119, 3124, 3125, 3127, 3128, 3131, 3144, 3497, 3501, 3580, 3587
Zero-point energy: 218.4 kcal/mol
Entropy at 298.15 K (vibrations below 60 cm^-1 counted as 60): 543.6 J/(mol K)
Rotational constants (GHz): 0.944, 0.257, 0.232

## COc1ccc(CC(=O)CC(N)=O)cc1, C11H13NO3

28
COc1ccc(CC(=O)CC(N)=O)cc1
C -1.889 3.855 -2.095
O -2.082 2.471 -2.313
C -1.689 1.632 -1.321
C -1.881 0.269 -1.568
C -1.510 -0.665 -0.620
C -0.941 -0.271 0.597
C -0.507 -1.314 1.597
C 0.691 -2.082 1.081
O 0.639 -3.281 0.892
C 1.923 -1.256 0.767
C 3.284 -1.892 1.012
N 3.397 -3.197 0.673
O 4.207 -1.219 1.429
C -0.757 1.084 0.828
C -1.127 2.042 -0.117
H -2.243 4.351 -2.992
H -2.463 4.203 -1.235
H -0.833 4.086 -1.944
H -2.322 -0.029 -2.508
H -1.662 -1.718 -0.822
H -0.226 -0.831 2.535
H -1.300 -2.033 1.794
H 1.903 -0.312 1.306
H 1.864 -1.008 -0.297
H 4.262 -3.652 0.905
H 2.556 -3.737 0.552
H -0.321 1.414 1.763
H -0.972 3.087 0.101

Harmonic vibrations (cm^-1): 20, 28, 30, 60, 68, 94, 153, 205, 247, 258, 316, 336, 380, 388, 418, 427, 465, 496, 519, 541, 550, 594, 645, 667, 703, 735, 762, 826, 834, 848, 876, 885, 921, 951, 981, 983, 1031, 1081, 1104, 1132, 1149, 1183, 1193, 1197, 1213, 1218, 1230, 1289, 1309, 1338, 1349, 1364, 1381, 1444, 1455, 1474, 1480, 1507, 1517, 1555, 1622, 1629, 1665, 1757, 1768, 3023, 3046, 3051, 3092, 3118, 3133, 3161, 3173, 3174, 3208, 3222, 3548, 3703
Zero-point energy: 142.2 kcal/mol
Entropy at 298.15 K (vibrations below 60 cm^-1 counted as 60): 510.4 J/(mol K)
Rotational constants (GHz): 1.241, 0.260, 0.240